## Computed vibrations (isolated molecules, harmonic)

### CS[C@H]1CCCC[C@@H]2CCCOCC[C@@H]21, C13H24OS

Vibrational wavenumbers, cm⁻¹: 54, 77, 90, 118, 142, 158, 189, 201, 219, 241, 250, 280, 288, 321, 332, 382, 400, 415, 431, 470, 495, 530, 560, 602, 733, 757, 781, 806, 811, 832, 844, 874, 895, 897, 954, 959, 974, 980, 983, 1014, 1022, 1044, 1065, 1078, 1095, 1114, 1118, 1124, 1149, 1158, 1171, 1198, 1204, 1211, 1246, 1258, 1265, 1292, 1305, 1312, 1322, 1331, 1337, 1341, 1357, 1373, 1376, 1382, 1385, 1393, 1396, 1398, 1401, 1409, 1415, 1430, 1471, 1473, 1486, 1489, 1489, 1494, 1497, 1501, 1502, 1504, 1528, 2995, 3002, 3006, 3012, 3016, 3019, 3021, 3026, 3030, 3035, 3038, 3040, 3041, 3061, 3062, 3065, 3070, 3075, 3081, 3082, 3086, 3091, 3124, 3142
Zero-point energy: 936 kJ/mol
Entropy at 298.15 K (vibrations below 60 cm^-1 counted as 60): 508.3 J/(mol K)
Rotational constants (GHz): 0.677, 0.433, 0.300

### C=C[C@H]1C[C@]2(C(=O)Oc3cc[nH]n3)CC[C@H]2C[C@@H]1OCC, C16H22N2O3

Vibrational wavenumbers, cm⁻¹: 11, 15, 33, 53, 60, 100, 106, 128, 139, 150, 198, 210, 226, 244, 261, 269, 300, 322, 350, 354, 401, 429, 450, 455, 469, 480, 483, 580, 588, 621, 655, 660, 698, 725, 753, 764, 770, 798, 815, 826, 842, 866, 891, 896, 901, 928, 932, 939, 942, 970, 1000, 1008, 1014, 1029, 1037, 1049, 1069, 1078, 1109, 1114, 1121, 1146, 1150, 1165, 1167, 1181, 1190, 1201, 1212, 1229, 1232, 1244, 1263, 1282, 1303, 1304, 1312, 1318, 1329, 1345, 1365, 1372, 1376, 1393, 1409, 1412, 1435, 1446, 1462, 1488, 1491, 1492, 1498, 1500, 1505, 1508, 1509, 1534, 1580, 1689, 1797, 2987, 2998, 3026, 3027, 3028, 3049, 3055, 3062, 3066, 3084, 3106, 3116, 3127, 3128, 3134, 3136, 3152, 3153, 3237, 3270, 3317, 3699
Zero-point energy: 960 kJ/mol
Entropy at 298.15 K (vibrations below 60 cm^-1 counted as 60): 599.4 J/(mol K)
Rotational constants (GHz): 0.706, 0.184, 0.167

### C=C[C@H]1C[C@]2(C(=O)Oc3cc[nH]n3)CC[C@@H]2C[C@H]1OCC, C16H22N2O3

Vibrational wavenumbers, cm⁻¹: 13, 19, 41, 49, 58, 73, 76, 110, 126, 146, 187, 196, 220, 233, 256, 266, 302, 307, 334, 349, 366, 395, 406, 417, 470, 485, 527, 545, 611, 660, 660, 678, 698, 723, 736, 759, 770, 808, 826, 828, 848, 866, 869, 897, 915, 936, 936, 943, 947, 974, 1001, 1024, 1025, 1036, 1056, 1064, 1071, 1082, 1095, 1109, 1124, 1138, 1163, 1169, 1174, 1191, 1194, 1223, 1233, 1240, 1257, 1263, 1269, 1283, 1292, 1306, 1310, 1319, 1332, 1338, 1360, 1363, 1391, 1395, 1406, 1413, 1415, 1442, 1470, 1484, 1490, 1492, 1495, 1498, 1506, 1508, 1512, 1529, 1580, 1689, 1803, 2947, 2980, 3025, 3032, 3044, 3046, 3048, 3065, 3071, 3080, 3091, 3093, 3122, 3128, 3135, 3135, 3136, 3166, 3230, 3271, 3317, 3698
Zero-point energy: 959 kJ/mol
Entropy at 298.15 K (vibrations below 60 cm^-1 counted as 60): 611.8 J/(mol K)
Rotational constants (GHz): 0.480, 0.203, 0.168

### C=C[C@H]1C[C@@]2(C(=O)Oc3cc[nH]n3)CC[C@H]2C[C@@H]1OCC, C16H22N2O3

Vibrational wavenumbers, cm⁻¹: 6, 23, 36, 42, 46, 73, 85, 106, 112, 146, 182, 194, 220, 228, 254, 266, 315, 325, 327, 357, 390, 409, 432, 448, 462, 480, 497, 511, 578, 642, 660, 678, 690, 694, 730, 764, 779, 794, 806, 821, 851, 866, 892, 904, 931, 934, 940, 946, 956, 979, 992, 1009, 1022, 1037, 1043, 1056, 1071, 1093, 1101, 1108, 1111, 1136, 1142, 1163, 1169, 1188, 1198, 1216, 1231, 1247, 1252, 1263, 1267, 1277, 1306, 1308, 1322, 1325, 1331, 1340, 1352, 1381, 1393, 1401, 1406, 1415, 1416, 1421, 1458, 1486, 1487, 1490, 1494, 1500, 1501, 1506, 1513, 1518, 1582, 1687, 1801, 2979, 3003, 3012, 3030, 3031, 3040, 3064, 3070, 3071, 3081, 3084, 3089, 3118, 3123, 3129, 3136, 3150, 3177, 3237, 3271, 3312, 3698
Zero-point energy: 958 kJ/mol
Entropy at 298.15 K (vibrations below 60 cm^-1 counted as 60): 612.3 J/(mol K)
Rotational constants (GHz): 0.642, 0.156, 0.146

### C=CN1COC[C@H](CCO)C1, C8H15NO2

Vibrational wavenumbers, cm⁻¹: 42, 89, 100, 150, 173, 202, 247, 281, 300, 331, 381, 426, 435, 443, 518, 562, 625, 706, 821, 823, 878, 920, 933, 943, 991, 995, 1022, 1053, 1075, 1103, 1109, 1136, 1167, 1186, 1202, 1220, 1240, 1261, 1293, 1305, 1324, 1334, 1341, 1368, 1375, 1398, 1408, 1427, 1441, 1457, 1468, 1481, 1499, 1503, 1517, 1536, 1683, 2903, 2918, 2964, 3009, 3025, 3047, 3072, 3085, 3096, 3109, 3116, 3160, 3176, 3265, 3861
Zero-point energy: 604 kJ/mol
Entropy at 298.15 K (vibrations below 60 cm^-1 counted as 60): 434.7 J/(mol K)
Rotational constants (GHz): 1.457, 0.771, 0.550